Computed conformers (gas phase, atoms numbered as in the SMILES, hydrogens last, from a machine-learned potential, ±0.1 kcal/mol)

O=C(Cc1ccnc(O)c1)c1cncnc1/C=N/O

| conformer | shape | relative energy (kcal/mol) |
| --- | --- | --- |
| 1 | O1-C2-C3-C4 46°; C2-C3-C4-C5 124°; N7-C8-O9-H24 0°; O1-C2-C11-C12 55°; N15-C16-C17-N18 -169° | 0.00 |
| 2 | O1-C2-C3-C4 93°; C2-C3-C4-C5 -75°; N7-C8-O9-H24 0°; O1-C2-C11-C12 -58°; N15-C16-C17-N18 165° | 0.32 |
| 3 | O1-C2-C3-C4 61°; C2-C3-C4-C5 -33°; N7-C8-O9-H24 -1°; O1-C2-C11-C12 52°; N15-C16-C17-N18 -163° | 0.36 |
| 4 | O1-C2-C3-C4 -151°; C2-C3-C4-C5 61°; N7-C8-O9-H24 0°; O1-C2-C11-C12 46°; N15-C16-C17-N18 -151° | 0.38 |
| 5 | O1-C2-C3-C4 -92°; C2-C3-C4-C5 -92°; N7-C8-O9-H24 0°; O1-C2-C11-C12 58°; N15-C16-C17-N18 -164° | 0.58 |

C#CC[C@@H](O)/C=C/C(=O)Oc1ccccc1

| conformer | shape | relative energy (kcal/mol) |
| --- | --- | --- |
| 1 | C2-C3-C4-O5 58°; C3-C4-O5-H21 -54°; C3-C4-C6-C7 -121°; C6-C7-C8-O9 -1°; C7-C8-O10-C11 -178° | 0.00 |
| 2 | C2-C3-C4-O5 -59°; C3-C4-O5-H21 53°; C3-C4-C6-C7 -129°; C6-C7-C8-O9 -1°; C7-C8-O10-C11 180° | 0.46 |
| 3 | C2-C3-C4-O5 -60°; C3-C4-O5-H21 53°; C3-C4-C6-C7 -129°; C6-C7-C8-O9 178°; C7-C8-O10-C11 180° | 1.07 |
| 4 | C2-C3-C4-O5 -59°; C3-C4-O5-H21 54°; C3-C4-C6-C7 118°; C6-C7-C8-O9 0°; C7-C8-O10-C11 179° | 1.52 |
| 5 | C2-C3-C4-O5 173°; C3-C4-O5-H21 176°; C3-C4-C6-C7 115°; C6-C7-C8-O9 -1°; C7-C8-O10-C11 180° | 1.58 |

C#CC[C@@H](O)/C=C\C(=O)Oc1ccccc1

| conformer | shape | relative energy (kcal/mol) |
| --- | --- | --- |
| 1 | C2-C3-C4-O5 179°; C3-C4-O5-H21 -168°; C3-C4-C6-C7 175°; C6-C7-C8-O9 11°; C7-C8-O10-C11 180°; hydrogen bond O5-H···O9 1.95 Å | 0.00 |
| 2 | C2-C3-C4-O5 178°; C3-C4-O5-H21 -167°; C3-C4-C6-C7 175°; C6-C7-C8-O9 12°; C7-C8-O10-C11 -180°; hydrogen bond O5-H···O9 1.95 Å | 0.01 |
| 3 | C2-C3-C4-O5 56°; C3-C4-O5-H21 -54°; C3-C4-C6-C7 83°; C6-C7-C8-O9 -11°; C7-C8-O10-C11 -180° | 0.44 |
| 4 | C2-C3-C4-O5 -59°; C3-C4-O5-H21 49°; C3-C4-C6-C7 85°; C6-C7-C8-O9 -9°; C7-C8-O10-C11 -179° | 0.86 |
| 5 | C2-C3-C4-O5 -59°; C3-C4-O5-H21 49°; C3-C4-C6-C7 84°; C6-C7-C8-O9 -9°; C7-C8-O10-C11 180° | 0.91 |

O=C(O)C/C=C(/O)C1CC1

| conformer | shape | relative energy (kcal/mol) |
| --- | --- | --- |
| 1 | O1-C2-O3-H11 1°; O1-C2-C4-C5 -103°; C2-C4-C5-C6 110°; C5-C6-O7-H15 168°; C5-C6-C8-C9 -117° | 0.00 |
| 2 | O1-C2-O3-H11 1°; O1-C2-C4-C5 19°; C2-C4-C5-C6 -106°; C5-C6-O7-H15 -167°; C5-C6-C8-C9 119° | 0.37 |
| 3 | O1-C2-O3-H11 0°; O1-C2-C4-C5 2°; C2-C4-C5-C6 124°; C5-C6-O7-H15 -1°; C5-C6-C8-C9 -127° | 0.57 |
| 4 | O1-C2-O3-H11 0°; O1-C2-C4-C5 -4°; C2-C4-C5-C6 -133°; C5-C6-O7-H15 -6°; C5-C6-C8-C9 -49° | 0.66 |
| 5 | O1-C2-O3-H11 -1°; O1-C2-C4-C5 -25°; C2-C4-C5-C6 76°; C5-C6-O7-H15 -178°; C5-C6-C8-C9 63° | 1.25 |